# Computed vibrations (gas phase, harmonic)

## Cc1cc(N(C)CO)cc2c1CCCC2, C13H19NO

Vibrational wavenumbers, cm⁻¹: 44, 71, 98, 112, 130, 168, 182, 203, 233, 252, 271, 279, 299, 315, 352, 373, 445, 460, 480, 519, 523, 563, 583, 615, 636, 713, 731, 833, 857, 878, 889, 896, 922, 929, 973, 1013, 1023, 1055, 1058, 1059, 1067, 1098, 1106, 1143, 1151, 1159, 1197, 1205, 1240, 1256, 1279, 1280, 1288, 1313, 1336, 1359, 1372, 1375, 1381, 1393, 1402, 1418, 1441, 1472, 1477, 1480, 1485, 1494, 1495, 1497, 1499, 1507, 1526, 1533, 1543, 1626, 1661, 2990, 3001, 3013, 3022, 3028, 3031, 3035, 3063, 3068, 3081, 3081, 3083, 3083, 3090, 3126, 3134, 3193, 3197, 3826
Zero-point energy: 188.3 kcal/mol
Entropy at 298.15 K (vibrations below 60 cm^-1 counted as 60): 499.3 J/(mol K)
Rotational constants (GHz): 1.134, 0.368, 0.285

## Clc1ccc([C@@H]2C=CCC[C@@H]2C2CCC2)cc1, C16H19Cl

Vibrational wavenumbers, cm⁻¹: 32, 47, 79, 93, 105, 127, 158, 169, 200, 242, 302, 319, 333, 368, 393, 422, 429, 469, 483, 535, 597, 628, 641, 663, 734, 743, 747, 787, 795, 825, 844, 850, 878, 905, 916, 941, 956, 963, 969, 982, 988, 996, 1003, 1035, 1048, 1056, 1074, 1110, 1121, 1122, 1128, 1164, 1178, 1198, 1202, 1212, 1230, 1239, 1257, 1265, 1265, 1274, 1280, 1293, 1309, 1317, 1326, 1338, 1361, 1377, 1387, 1415, 1424, 1440, 1480, 1483, 1489, 1503, 1516, 1528, 1618, 1642, 1701, 2981, 3014, 3019, 3036, 3042, 3044, 3052, 3060, 3068, 3082, 3110, 3113, 3130, 3147, 3169, 3181, 3190, 3210, 3212
Zero-point energy: 194.3 kcal/mol
Entropy at 298.15 K (vibrations below 60 cm^-1 counted as 60): 516.0 J/(mol K)
Rotational constants (GHz): 0.594, 0.271, 0.212

## C=C/C=C(/C(=O)Cl)[C@@H]1CO1, C7H7ClO2

Vibrational wavenumbers, cm⁻¹: 37, 56, 106, 140, 165, 205, 239, 309, 355, 395, 443, 500, 534, 674, 712, 769, 790, 902, 935, 946, 963, 989, 1029, 1049, 1100, 1153, 1161, 1172, 1247, 1286, 1326, 1350, 1435, 1468, 1529, 1637, 1685, 1785, 3122, 3140, 3149, 3180, 3223, 3224, 3250
Zero-point energy: 78.4 kcal/mol
Entropy at 298.15 K (vibrations below 60 cm^-1 counted as 60): 421.9 J/(mol K)
Rotational constants (GHz): 1.320, 0.921, 0.562